## Reaction enthalpies from bond strengths, calculated (isolated molecules, 298.15 K, bond dissociation enthalpies in kJ/mol, machine-learned potential, ±2 kJ/mol)

Cc1ccc(NO)nc1 + chlorine (ClCl) -> ONc1ccc(CCl)cn1 + hydrogen chloride (Cl): ΔH -113.9 kJ/mol
  broken: C-H in Cc1ccc(NO)nc1 377.2, Cl-Cl in chlorine (ClCl) 242.0
  formed: C-Cl in ONc1ccc(CCl)cn1 302.0, H-Cl in hydrogen chloride (Cl) 431.1

Cc1cccc(NN)c1 + hydrogen ([H][H]) -> Cc1cccc(N)c1 + ammonia (N): ΔH -166.8 kJ/mol
  broken: N-N in Cc1cccc(NN)c1 225.2, H-H in hydrogen ([H][H]) 435.4
  formed: N-H in Cc1cccc(N)c1 378.8, N-H in ammonia (N) 448.6

Cc1ccccc1NN + chloromethane (CCl) -> Cc1ccccc1N(C)N + hydrogen chloride (Cl): ΔH -1.4 kJ/mol
  broken: N-H in Cc1ccccc1NN 316.3, C-Cl in chloromethane (CCl) 349.7
  formed: N-C in Cc1ccccc1N(C)N 236.3, H-Cl in hydrogen chloride (Cl) 431.1